## Conformers (calculated, isolated molecules, atoms numbered as in the SMILES, hydrogens last, ±0.1 kcal/mol)

### COc1ccc(C[SiH2]C=O)cc1

| conformer | shape | ΔE (kcal/mol) |
| --- | --- | --- |
| 1 | C1-O2-C3-C4 -1°; C5-C6-C7-Si8 90°; C6-C7-Si8-C9 -70°; C7-Si8-C9-O10 -22° | 0.00 |
| 2 | C1-O2-C3-C4 2°; C5-C6-C7-Si8 -88°; C6-C7-Si8-C9 -70°; C7-Si8-C9-O10 -22° | 0.16 |
| 3 | C1-O2-C3-C4 0°; C5-C6-C7-Si8 -91°; C6-C7-Si8-C9 179°; C7-Si8-C9-O10 -3° | 0.73 |

### CC[C@H]1COC(=O)[C@H]1C1CC1

| conformer | shape | ΔE (kcal/mol) |
| --- | --- | --- |
| 1 | C1-C2-C3-C4 175°; C6-C8-C9-C10 29° | 0.00 |
| 2 | C1-C2-C3-C4 64°; C6-C8-C9-C10 -42° | 0.25 |
| 3 | C1-C2-C3-C4 -53°; C6-C8-C9-C10 -88° | 0.79 |
| 4 | C1-C2-C3-C4 -51°; C6-C8-C9-C10 22° | 1.67 |

### CC[C@H]1COC(=O)[C@@H]1C1CC1

| conformer | shape | ΔE (kcal/mol) |
| --- | --- | --- |
| 1 | C1-C2-C3-C4 63°; C6-C8-C9-C10 82° | 0.00 |
| 2 | C1-C2-C3-C4 63°; C6-C8-C9-C10 41° | 0.29 |
| 3 | C1-C2-C3-C4 -57°; C6-C8-C9-C10 -30° | 0.73 |
| 4 | C1-C2-C3-C4 167°; C6-C8-C9-C10 142° | 0.94 |
| 5 | C1-C2-C3-C4 64°; C6-C8-C9-C10 -70° | 1.06 |

### NC(=O)c1oc(Br)cc1Cc1ccccc1

| conformer | shape | ΔE (kcal/mol) |
| --- | --- | --- |
| 1 | H17-N1-C2-O3 -178°; N1-C2-C4-O5 -4°; C8-C9-C10-C11 -79°; C9-C10-C11-C12 -83° | 0.00 |
| 2 | H17-N1-C2-O3 177°; N1-C2-C4-O5 4°; C8-C9-C10-C11 79°; C9-C10-C11-C12 -104° | 0.01 |
| 3 | H17-N1-C2-O3 0°; N1-C2-C4-O5 0°; C8-C9-C10-C11 50°; C9-C10-C11-C12 -110° | 0.46 |
| 4 | H17-N1-C2-O3 180°; N1-C2-C4-O5 -1°; C8-C9-C10-C11 45°; C9-C10-C11-C12 74° | 0.50 |

### COP(=O)(OC)O/C=C/OC(C)=O

| conformer | shape | ΔE (kcal/mol) |
| --- | --- | --- |
| 1 | C1-O2-P3-O4 -178°; O2-P3-O5-C6 177°; O2-P3-O7-C8 -94°; P3-O7-C8-C9 162°; C8-C9-O10-C11 -178° | 0.00 |
| 2 | C1-O2-P3-O4 39°; O2-P3-O5-C6 -53°; O2-P3-O7-C8 -83°; P3-O7-C8-C9 152°; C8-C9-O10-C11 -176° | 0.82 |
| 3 | C1-O2-P3-O4 -43°; O2-P3-O5-C6 54°; O2-P3-O7-C8 167°; P3-O7-C8-C9 152°; C8-C9-O10-C11 179° | 1.21 |
| 4 | C1-O2-P3-O4 -42°; O2-P3-O5-C6 77°; O2-P3-O7-C8 49°; P3-O7-C8-C9 5°; C8-C9-O10-C11 -178° | 1.71 |
| 5 | C1-O2-P3-O4 47°; O2-P3-O5-C6 54°; O2-P3-O7-C8 177°; P3-O7-C8-C9 7°; C8-C9-O10-C11 -165° | 1.78 |

### c1coc([C@H]2CO2)c1

| conformer | shape | ΔE (kcal/mol) |
| --- | --- | --- |
| 1 | O3-C4-C5-C6 119° | 0.00 |
| 2 | O3-C4-C5-C6 -167° | 0.41 |